Calculated conformers (isolated molecules, atoms numbered as in the SMILES, hydrogens last, from a machine-learned potential, ±0.1 kcal/mol):

C#CC[C@H](CN)c1ccc(C#N)cc1

conformer: shape | relative energy (kcal/mol)
1: C2-C3-C4-C5 -68°; C3-C4-C5-N6 -64°; C4-C5-N6-H21 -79°; C3-C4-C7-C8 38° | 0.00
2: C2-C3-C4-C5 51°; C3-C4-C5-N6 54°; C4-C5-N6-H21 -81°; C3-C4-C7-C8 -113° | 0.49
3: C2-C3-C4-C5 -174°; C3-C4-C5-N6 178°; C4-C5-N6-H21 58°; C3-C4-C7-C8 -114° | 0.59
4: C2-C3-C4-C5 -174°; C3-C4-C5-N6 62°; C4-C5-N6-H21 -170°; C3-C4-C7-C8 -120° | 0.59
5: C2-C3-C4-C5 59°; C3-C4-C5-N6 172°; C4-C5-N6-H21 -176°; C3-C4-C7-C8 -103° | 0.68

C#CC[C@H](F)CN

1: C2-C3-C4-F5 -172°; C3-C4-C6-N7 58°; C4-C6-N7-H14 -173° | 0.00
2: C2-C3-C4-F5 -173°; C3-C4-C6-N7 -178°; C4-C6-N7-H14 -65° | 0.24
3: C2-C3-C4-F5 -173°; C3-C4-C6-N7 179°; C4-C6-N7-H14 -53° | 0.28
4: C2-C3-C4-F5 70°; C3-C4-C6-N7 -57°; C4-C6-N7-H14 86° | 1.09
5: C2-C3-C4-F5 66°; C3-C4-C6-N7 180°; C4-C6-N7-H14 -57° | 1.32

C#CCC[C@H](Br)CN

1: C2-C3-C4-C5 -60°; C3-C4-C5-Br6 -65°; C4-C5-C7-N8 -178°; C5-C7-N8-H17 58° | 0.00
2: C2-C3-C4-C5 -59°; C3-C4-C5-Br6 -65°; C4-C5-C7-N8 56°; C5-C7-N8-H17 -173° | 0.21
3: C2-C3-C4-C5 -59°; C3-C4-C5-Br6 -64°; C4-C5-C7-N8 -174°; C5-C7-N8-H17 -67° | 0.30
4: C2-C3-C4-C5 -60°; C3-C4-C5-Br6 -66°; C4-C5-C7-N8 58°; C5-C7-N8-H17 -62° | 0.48
5: C2-C3-C4-C5 -60°; C3-C4-C5-Br6 -67°; C4-C5-C7-N8 -65°; C5-C7-N8-H17 -76° | 1.00

C#CCC[C@H](C#CC)CN

1: C2-C3-C4-C5 -62°; C3-C4-C5-C6 -60°; C4-C5-C9-N10 63°; C5-C9-N10-H22 -178° | 0.00
2: C2-C3-C4-C5 -178°; C3-C4-C5-C6 -61°; C4-C5-C9-N10 -179°; C5-C9-N10-H22 -55° | 0.05
3: C2-C3-C4-C5 -64°; C3-C4-C5-C6 -63°; C4-C5-C9-N10 -176°; C5-C9-N10-H22 -62° | 0.07
4: C2-C3-C4-C5 180°; C3-C4-C5-C6 -61°; C4-C5-C9-N10 65°; C5-C9-N10-H22 -64° | 0.39
5: C2-C3-C4-C5 -63°; C3-C4-C5-C6 -64°; C4-C5-C9-N10 -63°; C5-C9-N10-H22 -70° | 0.61